Enthalpies of isomers of C6H11F2NO (calculated, gas phase, 298.15 K, machine-learned potential, ±0.2 kcal/mol)

{"isomer": "CC/N=C(/CC(F)F)OC", "delta_h_relative_to_the_lowest_isomer_listed_kcal_per_mol": 4.4}
{"isomer": "CC/N=C(\\CC(F)F)OC", "delta_h_relative_to_the_lowest_isomer_listed_kcal_per_mol": 0.0}